# Conformers, calculated (isolated molecules, atoms numbered as in the SMILES, hydrogens last, ±0.4 kJ/mol)

## C=C[C@@H](CF)N/C=C/C#N

conformer,shape,ΔE (kJ/mol)
1,C1-C2-C3-C4 100°; C2-C3-C4-F5 175°; C2-C3-N6-C7 74°; C3-N6-C7-C8 -13°,0.00
2,C1-C2-C3-C4 115°; C2-C3-C4-F5 176°; C2-C3-N6-C7 58°; C3-N6-C7-C8 156°,3.22
3,C1-C2-C3-C4 123°; C2-C3-C4-F5 65°; C2-C3-N6-C7 68°; C3-N6-C7-C8 -157°,6.20
4,C1-C2-C3-C4 2°; C2-C3-C4-F5 67°; C2-C3-N6-C7 75°; C3-N6-C7-C8 10°,6.34
5,C1-C2-C3-C4 117°; C2-C3-C4-F5 -70°; C2-C3-N6-C7 154°; C3-N6-C7-C8 10°,7.84

## C=C[C@@H](CF)N/C=C/C(=O)O

conformer,shape,ΔE (kJ/mol)
1,C1-C2-C3-C4 103°; C2-C3-C4-F5 176°; C2-C3-N6-C7 75°; C3-N6-C7-C8 -12°; C7-C8-C9-O10 1°,0.00
2,C1-C2-C3-C4 -140°; C2-C3-C4-F5 -64°; C2-C3-N6-C7 158°; C3-N6-C7-C8 -5°; C7-C8-C9-O10 -1°,3.42
3,C1-C2-C3-C4 3°; C2-C3-C4-F5 67°; C2-C3-N6-C7 77°; C3-N6-C7-C8 9°; C7-C8-C9-O10 0°,4.47
4,C1-C2-C3-C4 122°; C2-C3-C4-F5 64°; C2-C3-N6-C7 72°; C3-N6-C7-C8 -161°; C7-C8-C9-O10 1°,5.25
5,C1-C2-C3-C4 113°; C2-C3-C4-F5 177°; C2-C3-N6-C7 57°; C3-N6-C7-C8 158°; C7-C8-C9-O10 180°,5.33

## C=C[C@@H](CF)N/C=C/C(=O)OC

conformer,shape,ΔE (kJ/mol)
1,C1-C2-C3-C4 100°; C2-C3-C4-F5 176°; C2-C3-N6-C7 74°; C3-N6-C7-C8 -13°; C7-C8-C9-O10 1°,0.00
2,C1-C2-C3-C4 119°; C2-C3-C4-F5 65°; C2-C3-N6-C7 73°; C3-N6-C7-C8 11°; C7-C8-C9-O10 1°,0.33
3,C1-C2-C3-C4 119°; C2-C3-C4-F5 66°; C2-C3-N6-C7 73°; C3-N6-C7-C8 10°; C7-C8-C9-O10 -179°,3.86
4,C1-C2-C3-C4 122°; C2-C3-C4-F5 64°; C2-C3-N6-C7 71°; C3-N6-C7-C8 -160°; C7-C8-C9-O10 0°,5.36
5,C1-C2-C3-C4 116°; C2-C3-C4-F5 -70°; C2-C3-N6-C7 155°; C3-N6-C7-C8 10°; C7-C8-C9-O10 0°,5.54

## C=C[C@@H](CF)N/C=C\C(=O)OC

conformer,shape,ΔE (kJ/mol)
1,C1-C2-C3-C4 -126°; C2-C3-C4-F5 -56°; C2-C3-N6-C7 96°; C3-N6-C7-C8 -166°; C7-C8-C9-O10 0°; hydrogen bond N6-H···O10 1.95 Å,0.00
2,C1-C2-C3-C4 120°; C2-C3-C4-F5 62°; C2-C3-N6-C7 78°; C3-N6-C7-C8 -165°; C7-C8-C9-O10 -1°; hydrogen bond N6-H···O10 1.98 Å,3.51
3,C1-C2-C3-C4 120°; C2-C3-C4-F5 63°; C2-C3-N6-C7 72°; C3-N6-C7-C8 -168°; C7-C8-C9-O10 0°; hydrogen bond N6-H···O10 1.98 Å,3.51
4,C1-C2-C3-C4 -3°; C2-C3-C4-F5 -175°; C2-C3-N6-C7 150°; C3-N6-C7-C8 170°; C7-C8-C9-O10 1°; hydrogen bond N6-H···O10 1.96 Å,4.44
5,C1-C2-C3-C4 119°; C2-C3-C4-F5 -58°; C2-C3-N6-C7 86°; C3-N6-C7-C8 -165°; C7-C8-C9-O10 -1°; hydrogen bond N6-H···O10 1.95 Å,5.89